Calculated reaction thermochemistry (isolated molecules, 298.15 K, ±0.7 kcal/mol)

{"reaction": "FN1CCC(Br)CC1 + N ⇌ NC1CCN(F)CC1 + Br", "heat_of_reaction_kcal_per_mol": 4.6}
{"reaction": "FN1CCC(Br)CC1 + Cl ⇌ FN1CCC(Cl)CC1 + Br", "heat_of_reaction_kcal_per_mol": 1.6}
{"reaction": "FN1CCC(C(F)(F)F)CC1 + ClCl ⇌ FN1CCC(C(F)(F)F)C(Cl)C1 + Cl", "heat_of_reaction_kcal_per_mol": -26.0}
{"reaction": "FN1CCC(C(F)(F)F)CC1 + C ⇌ CC1CCN(F)CC1 + FC(F)F", "heat_of_reaction_kcal_per_mol": 8.6}
{"reaction": "FN1CCC(C2CC2)CC1 + [H][H] ⇌ CC(C)C1CCN(F)CC1", "heat_of_reaction_kcal_per_mol": -35.5}
{"reaction": "FN1CCC(C2CC2)CC1 + [H][H] ⇌ CCCC1CCN(F)CC1", "heat_of_reaction_kcal_per_mol": -34.2}
{"reaction": "FN1CCC(Cc2ccccc2)CC1 + ClCl ⇌ FN1CCC(C(Cl)c2ccccc2)CC1 + Cl", "heat_of_reaction_kcal_per_mol": -29.7}
{"reaction": "FN1CCC(Cc2ccccc2)CC1 + C ⇌ CC1CCN(F)CC1 + Cc1ccccc1", "heat_of_reaction_kcal_per_mol": 3.2}
{"reaction": "FN1CCC(Cl)CC1 + O ⇌ OC1CCN(F)CC1 + Cl", "heat_of_reaction_kcal_per_mol": 5.3}
{"reaction": "FN1CCC(Cl)CC1 ⇌ FN1CC=CCC1 + Cl", "heat_of_reaction_kcal_per_mol": 16.6}
{"reaction": "FN1CCC(c2ccccc2)CC1 + ClCl ⇌ FN1CCC(Cl)(c2ccccc2)CC1 + Cl", "heat_of_reaction_kcal_per_mol": -30.2}
{"reaction": "FN1CCC(c2ccccc2)CC1 + O[N+](=O)[O-] ⇌ O=[N+]([O-])c1ccc(C2CCN(F)CC2)cc1 + O", "heat_of_reaction_kcal_per_mol": -30.6}
{"reaction": "FN1CCCCC1 + ClCl ⇌ FN1CCCC(Cl)C1 + Cl", "heat_of_reaction_kcal_per_mol": -30.1}
{"reaction": "FN1CCCCC1 + ClCl ⇌ FN1CCC(Cl)CC1 + Cl", "heat_of_reaction_kcal_per_mol": -31.0}
{"reaction": "N#CC1CCN(C#N)CC1 + ClCl ⇌ N#CC1CCN(C#N)CC1Cl + Cl", "heat_of_reaction_kcal_per_mol": -27.3}
{"reaction": "N#CC1CCN(C#N)CC1 + ClCl ⇌ N#CC1CCN(C#N)C(Cl)C1 + Cl", "heat_of_reaction_kcal_per_mol": -30.9}
{"reaction": "N#CC1CCN(C(F)(F)F)CC1 + ClCl ⇌ N#CC1CCN(C(F)(F)F)CC1Cl + Cl", "heat_of_reaction_kcal_per_mol": -28.1}
{"reaction": "N#CC1CCN(C(F)(F)F)CC1 + ClCl ⇌ N#CC1CCN(C(F)(F)F)C(Cl)C1 + Cl", "heat_of_reaction_kcal_per_mol": -31.2}
{"reaction": "N#CC1CCN(C(N)=O)CC1 + O ⇌ N + N#CC1CCN(C(=O)O)CC1", "heat_of_reaction_kcal_per_mol": -2.0}
{"reaction": "N#CC1CCN(C(N)=O)CC1 + C ⇌ C#N + CC1CCN(C(N)=O)CC1", "heat_of_reaction_kcal_per_mol": 8.3}
{"reaction": "N#CC1CCN(C2CC2)CC1 + C ⇌ C#N + CC1CCN(C2CC2)CC1", "heat_of_reaction_kcal_per_mol": 9.3}
{"reaction": "N#CC1CCN(C2CC2)CC1 + [H][H] ⇌ CCCN1CCC(C#N)CC1", "heat_of_reaction_kcal_per_mol": -34.2}
{"reaction": "N#CC1CCN(Cl)CC1 + ClCl ⇌ N#CC1CCN(Cl)CC1Cl + Cl", "heat_of_reaction_kcal_per_mol": -28.0}
{"reaction": "N#CC1CCN(Cl)CC1 + ClCl ⇌ N#CC1(Cl)CCN(Cl)CC1 + Cl", "heat_of_reaction_kcal_per_mol": -26.5}